**Bond strengths of COc1cccc(C)c1 (computed, isolated molecules, 298.15 K, ±2 kJ/mol)**

| bond | radicals formed | bond dissociation enthalpy (kJ/mol) |
| --- | --- | --- |
| C-O | [CH3] (methyl radical) + Cc1cccc([O])c1 | 269.7 |
| C-H | [CH2]c1cccc(OC)c1 + [H] (hydrogen atom) | 374.0 |
| C-H | [CH2]Oc1cccc(C)c1 + [H] (hydrogen atom) | 407.8 |
| C-O | C[O] (methoxy radical) + Cc1c[c]ccc1 | 425.0 |
| C-C | COc1c[c]ccc1 + [CH3] (methyl radical) | 430.6 |
| C-H | COc1c[c]cc(C)c1 + [H] (hydrogen atom) | 469.7 |
| C-H | COc1[c]c(C)ccc1 + [H] (hydrogen atom) | 470.7 |
| C-H | COc1[c]ccc(C)c1 + [H] (hydrogen atom) | 472.1 |
| C-H | COc1cc[c]c(C)c1 + [H] (hydrogen atom) | 475.0 |